Isomers (calculated, isolated molecules, 298.15 K, ±1 kJ/mol)

C17H30N2O2SSi

{"isomer": "C[C@@H]1[C@H](COc2nnco2)CC[C@@H]2S[C@H]([Si](C)(C)C)CCC[C@H]12", "enthalpy_above_the_lowest_of_these_kj_per_mol": 25}
{"isomer": "C[C@@H]1[C@H](COc2nnco2)CC[C@H]2S[C@@H]([Si](C)(C)C)CCC[C@H]12", "enthalpy_above_the_lowest_of_these_kj_per_mol": 12}
{"isomer": "C[C@@H]1[C@@H](COc2nnco2)CC[C@@H]2S[C@H]([Si](C)(C)C)CCC[C@H]12", "enthalpy_above_the_lowest_of_these_kj_per_mol": 2}
{"isomer": "C[C@@H]1[C@@H](COc2nnco2)CC[C@@H]2S[C@H]([Si](C)(C)C)CCC[C@@H]12", "enthalpy_above_the_lowest_of_these_kj_per_mol": 0}

C9H16OS

{"isomer": "CC[C@@H]1CCC(=O)[C@H](SC)C1", "enthalpy_above_the_lowest_of_these_kj_per_mol": 8}
{"isomer": "CC[C@@H]1CCC(=O)[C@@H](SC)C1", "enthalpy_above_the_lowest_of_these_kj_per_mol": 0}

C11H19Cl2NO

{"isomer": "Cl[C@@H]1CCC[C@@]1(Cl)O[C@H]1CCCCNC1", "enthalpy_above_the_lowest_of_these_kj_per_mol": 5}
{"isomer": "Cl[C@@H]1CCC[C@@]1(Cl)O[C@@H]1CCCCNC1", "enthalpy_above_the_lowest_of_these_kj_per_mol": 4}
{"isomer": "Cl[C@@H]1CCC[C@]1(Cl)O[C@H]1CCCCNC1", "enthalpy_above_the_lowest_of_these_kj_per_mol": 2}
{"isomer": "Cl[C@@H]1CCC[C@]1(Cl)O[C@@H]1CCCCNC1", "enthalpy_above_the_lowest_of_these_kj_per_mol": 0}